**Conformers, calculated (gas phase, atoms numbered as in the SMILES, hydrogens last, ±0.4 kJ/mol)**

C#CC/C(=C/C=C)C(=O)c1ccc(F)cc1

| conformer | shape | ΔE (kJ/mol) |
| --- | --- | --- |
| 1 | C2-C3-C4-C5 -5°; C4-C5-C6-C7 -178°; C3-C4-C8-O9 46°; C4-C8-C10-C11 -166° | 0.00 |
| 2 | C2-C3-C4-C5 -117°; C4-C5-C6-C7 -180°; C3-C4-C8-O9 53°; C4-C8-C10-C11 16° | 1.56 |

C#CC/C(=C\C=C)C(=O)c1ccc(F)cc1

| conformer | shape | ΔE (kJ/mol) |
| --- | --- | --- |
| 1 | C2-C3-C4-C5 78°; C4-C5-C6-C7 177°; C3-C4-C8-O9 -26°; C4-C8-C10-C11 149° | 0.00 |
| 2 | C2-C3-C4-C5 -88°; C4-C5-C6-C7 -178°; C3-C4-C8-O9 27°; C4-C8-C10-C11 34° | 0.16 |
| 3 | C2-C3-C4-C5 -69°; C4-C5-C6-C7 -180°; C3-C4-C8-O9 -19°; C4-C8-C10-C11 -38° | 2.78 |

C#CC/C(=C/C=C)C(N)=O

| conformer | shape | ΔE (kJ/mol) |
| --- | --- | --- |
| 1 | C2-C3-C4-C5 3°; C4-C5-C6-C7 175°; C3-C4-C8-N9 142°; C4-C8-N9-H18 -14° | 0.00 |
| 2 | C2-C3-C4-C5 115°; C4-C5-C6-C7 177°; C3-C4-C8-N9 135°; C4-C8-N9-H18 -17° | 2.98 |

19
C#CC/C(=C/C=C)C(N)=O conformer 1, 0.00 kJ/mol
C -2.049 -1.094 2.712
C -0.972 -0.668 2.380
C 0.330 -0.157 1.969
C 0.454 0.142 0.493
C -0.567 0.008 -0.371
C -0.599 0.381 -1.777
C -1.650 0.102 -2.559
C 1.809 0.678 0.148
N 2.347 0.263 -1.033
O 2.400 1.429 0.902
H -2.994 -1.466 3.020
H 0.561 0.760 2.514
H 1.105 -0.872 2.258
H -1.495 -0.387 0.027
H 0.243 0.921 -2.190
H -2.509 -0.429 -2.170
H -1.673 0.400 -3.596
H 1.954 -0.520 -1.520
H 3.305 0.510 -1.206

19
C#CC/C(=C/C=C)C(N)=O conformer 2, 2.98 kJ/mol
C -2.092 2.934 0.363
C -1.234 2.379 -0.276
C -0.192 1.674 -1.024
C 0.257 0.425 -0.310
C 0.059 -0.798 -0.832
C 0.525 -2.070 -0.303
C 0.216 -3.236 -0.885
C 1.004 0.697 0.961
N 0.653 -0.056 2.040
O 1.872 1.548 1.007
H -2.844 3.438 0.916
H -0.561 1.418 -2.017
H 0.669 2.334 -1.140
H -0.475 -0.855 -1.776
H 1.151 -2.059 0.578
H 0.579 -4.174 -0.492
H -0.405 -3.271 -1.770
H -0.219 -0.551 2.033
H 1.036 0.222 2.926